**Conformers of O=S(=O)(N[C@@H]1CCCO1)[C@@H]1Cc2ncc3ccccc3c2C1 (computed, gas phase, atoms numbered as in the SMILES, hydrogens last, machine-learned potential, ±0.004 eV)**

conformer: shape | energy above the lowest (eV)
1: O1-S2-N4-C5 48°; S2-N4-C5-C6 -166°; O1-S2-C10-C11 -173° | 0.000
2: O1-S2-N4-C5 14°; S2-N4-C5-C6 -152°; O1-S2-C10-C11 -51° | 0.029
3: O1-S2-N4-C5 179°; S2-N4-C5-C6 -165°; O1-S2-C10-C11 51° | 0.037
4: O1-S2-N4-C5 -126°; S2-N4-C5-C6 -92°; O1-S2-C10-C11 -67° | 0.049
5: O1-S2-N4-C5 175°; S2-N4-C5-C6 -151°; O1-S2-C10-C11 -56° | 0.072